# Calculated weakest bonds (isolated molecules, 298.15 K, from a machine-learned potential, ±2 kJ/mol)

molecule,weakest bond,bond dissociation enthalpy (kJ/mol)
C#CC1CCCC(N[N+](=O)[O-])C1,N-N,214
O=C(O)COO,O-O,197